**Calculated isomers (gas phase, 298.15 K)**

C9H19N3O3S2 (±0.03 eV):

isomer: enthalpy above the lowest of these (eV)
NN[C@H]1CCSCC[C@H]2[C@H]1OC[C@@H]2S(N)(=O)=O: 0.511
CN[C@H](O)[C@H]1[C@H]2C[C@@](N)(S(N)(=O)=O)CS[C@@]12C: 0.000

C4H9ClN2 (±0.007 eV):

NCC/N=C\CCl: 0.176
NCC/N=C/CCl: 0.000